Bonds broken and formed (calculated, gas phase, 298.15 K, bond dissociation enthalpies in kJ/mol, from a machine-learned potential, ±2 kJ/mol):

CS(=O)(=O)CNC(=O)CC(F)(F)F + S (hydrogen sulfide) → O=C(S)CC(F)(F)F + CS(=O)(=O)CN: ΔH 60 kJ/mol
  broken: C-N in CS(=O)(=O)CNC(=O)CC(F)(F)F 414, S-H in S (hydrogen sulfide) 380
  formed: C-S in O=C(S)CC(F)(F)F 307, N-H in CS(=O)(=O)CN 427

CS(=O)(=O)CNC(=O)CC(N)=O + [H][H] (hydrogen) → NC=O (formamide) + CC(=O)NCS(C)(=O)=O: ΔH -14 kJ/mol
  broken: C-C in CS(=O)(=O)CNC(=O)CC(N)=O 356, H-H in [H][H] (hydrogen) 435
  formed: C-H in NC=O (formamide) 393, C-H in CC(=O)NCS(C)(=O)=O 412

CS(=O)(=O)CNC(=O)CCc1ccccc1 + O (water) → OCc1ccccc1 (benzyl alcohol) + CC(=O)NCS(C)(=O)=O: ΔH 65 kJ/mol
  broken: C-C in CS(=O)(=O)CNC(=O)CCc1ccccc1 321, O-H in O (water) 496
  formed: C-O in OCc1ccccc1 (benzyl alcohol) 340, C-H in CC(=O)NCS(C)(=O)=O 412